Interaction energies, computed (isolated molecules, molecules kept rigid in the shapes that they have in contact, zero with the same shapes far apart, ±0.4 kJ/mol)

C#CCC(=O)Cl and acetonitrile (CC#N), Cl···C:

distance (Å): energy (kJ/mol)
3.20: -15
3.40: -21
3.60: -22
3.80: -21
4.00: -19
4.30: -16
4.60: -12
5.10: -8
5.60: -5
6.60: -2
7.60: -1
9.60: 0

[O-][N+]#CBr and water (O), Br···O:

2.41: -7
2.61: -18
2.81: -20
3.01: -19
3.21: -17
3.51: -13
3.81: -10
4.31: -6
4.81: -4
5.81: -2
6.81: -1
8.81: -1

C#CC[C@@H](C)Br and hydrogen chloride (Cl), C···Cl:

3.12: -7
3.32: -15
3.52: -17
3.72: -16
3.92: -14
4.22: -10
4.52: -7
5.02: -4
5.52: -2
6.52: -1
7.52: 0
9.52: 0

O/N=C/CCF and ethylene (C=C), H···C:

2.00: -7
2.20: -15
2.40: -17
2.60: -16
2.80: -14
3.10: -10
3.40: -7
3.90: -4
4.40: -3
5.40: -1
6.40: 0
8.40: 0